**Computed conformers of CN[C@H]1CCCC[C@@H](S(C)(=O)=O)NC1 (gas phase, atoms numbered as in the SMILES, hydrogens last, from a machine-learned potential, ±0.4 kJ/mol)**

conformer	shape	ΔE (kJ/mol)
1	C1-N2-C3-C4 168°; C7-C8-S9-C10 59°; hydrogen bond N13-H···O12 2.26 Å	0.00
2	C1-N2-C3-C4 173°; C7-C8-S9-C10 -173°	2.05
3	C1-N2-C3-C4 79°; C7-C8-S9-C10 57°; hydrogen bond N13-H···O12 2.24 Å	2.53
4	C1-N2-C3-C4 82°; C7-C8-S9-C10 -168°	6.55
5	C1-N2-C3-C4 174°; C7-C8-S9-C10 57°; hydrogen bond N13-H···O12 2.23 Å	7.90